Bond lengths and angles, calculated (isolated molecules, atoms numbered as in the SMILES, hydrogens last)

**C/N=C/COC(C)=O**

| bond | length (Å) |
| --- | --- |
| C1-N2 | 1.450 |
| N2=C3 | 1.266 |
| C3-C4 | 1.497 |
| C4-O5 | 1.438 |
| O5-C6 | 1.347 |
| C6-C7 | 1.498 |
| C6=O8 | 1.204 |
| C1-H9 | 1.094 |
| C1-H10 | 1.088 |
| C1-H11 | 1.089 |
| C3-H12 | 1.094 |
| C4-H13 | 1.084 |
| C4-H14 | 1.089 |
| C7-H15 | 1.084 |
| C7-H16 | 1.088 |
| C7-H17 | 1.088 |

| angle | value (degrees) |
| --- | --- |
| C1-N2-C3 | 117.0 |
| N2-C3-C4 | 120.0 |
| C3-C4-O5 | 111.2 |
| C4-O5-C6 | 115.4 |
| O5-C6-C7 | 110.9 |
| O5-C6-O8 | 123.4 |
| C7-C6-O8 | 125.7 |

**C/N=C/COC(F)(F)F**

| bond | length (Å) |
| --- | --- |
| C1-N2 | 1.450 |
| N2=C3 | 1.264 |
| C3-C4 | 1.494 |
| C4-O5 | 1.438 |
| O5-C6 | 1.337 |
| C6-F7 | 1.339 |
| C6-F8 | 1.320 |
| C6-F9 | 1.337 |
| C1-H10 | 1.088 |
| C1-H11 | 1.088 |
| C1-H12 | 1.094 |
| C3-H13 | 1.095 |
| C4-H14 | 1.091 |
| C4-H15 | 1.087 |

| angle | value (degrees) |
| --- | --- |
| C1-N2-C3 | 117.0 |
| N2-C3-C4 | 120.3 |
| C3-C4-O5 | 106.3 |
| C4-O5-C6 | 115.1 |
| O5-C6-F7 | 112.6 |
| O5-C6-F8 | 108.3 |
| O5-C6-F9 | 112.6 |
| F7-C6-F8 | 108.3 |
| F7-C6-F9 | 106.5 |
| F8-C6-F9 | 108.4 |

**C/N=C\COc1ccccc1**

| bond | length (Å) |
| --- | --- |
| C1-N2 | 1.458 |
| N2=C3 | 1.269 |
| C3-C4 | 1.502 |
| C4-O5 | 1.411 |
| O5-C6 | 1.363 |
| C6:C7 | 1.391 |
| C7:C8 | 1.396 |
| C8:C9 | 1.385 |
| C9:C10 | 1.395 |
| C10:C11 | 1.384 |
| C11:C6 | 1.396 |
| C1-H12 | 1.085 |
| C1-H13 | 1.093 |
| C1-H14 | 1.093 |
| C3-H15 | 1.087 |
| C4-H16 | 1.096 |
| C4-H17 | 1.096 |
| C7-H18 | 1.079 |
| C8-H19 | 1.081 |
| C9-H20 | 1.080 |
| C10-H21 | 1.081 |
| C11-H22 | 1.080 |

| angle | value (degrees) |
| --- | --- |
| C1-N2-C3 | 116.9 |
| N2-C3-C4 | 125.9 |
| C3-C4-O5 | 107.2 |
| C4-O5-C6 | 117.2 |
| O5-C6-C7 | 124.3 |
| O5-C6-C11 | 115.5 |
| C7-C6-C11 | 120.2 |
| C6-C7-C8 | 119.2 |
| C7-C8-C9 | 120.9 |
| C8-C9-C10 | 119.3 |
| C9-C10-C11 | 120.5 |
| C10-C11-C6 | 119.9 |

**C/N=C/C[N+](=O)[O-]**

| bond | length (Å) |
| --- | --- |
| C1-N2 | 1.451 |
| N2=C3 | 1.265 |
| C3-C4 | 1.499 |
| C4-N5 | 1.496 |
| N5=O6 | 1.222 |
| N5-O7 | 1.218 |
| C1-H8 | 1.088 |
| C1-H9 | 1.088 |
| C1-H10 | 1.094 |
| C3-H11 | 1.093 |
| C4-H12 | 1.082 |
| C4-H13 | 1.088 |

| angle | value (degrees) |
| --- | --- |
| C1-N2-C3 | 117.0 |
| N2-C3-C4 | 119.2 |
| C3-C4-N5 | 109.9 |
| C4-N5-O6 | 116.5 |
| C4-N5-O7 | 117.9 |
| O6-N5-O7 | 125.7 |